**Computed geometry (isolated molecules, Å, at the energy minimum)**

Cc1ccc(C[C@@H](CC=O)c2cccs2)cc1, C15H16OS:

Rotational constants (GHz): 0.508, 0.362, 0.247

33
C15H16OS
C 1.5300 -1.9098 2.2430
H 2.8058 -1.3327 3.9597
C -0.7494 0.9414 0.9574
C 3.1490 -0.2603 2.1192
H 3.9497 0.4161 2.3640
H 0.2180 -2.3476 -3.5565
H -1.2721 -1.6797 1.2954
H -0.6139 4.8061 -0.2708
C 0.3635 -2.0564 -0.0429
H 0.9300 -2.6843 2.6991
C 1.3849 -1.5395 0.9322
C -1.4115 4.2622 -0.7742
C 0.7899 -1.8300 -1.4875
C -0.8248 2.3051 0.7028
H 0.7581 -0.7683 -1.7531
H 1.8297 -2.1399 -1.6384
C -1.6393 0.4914 -1.2161
O -0.8676 -3.4030 -2.2419
H -2.3608 4.6539 -0.4067
C -1.3051 2.7857 -0.5153
H -0.3678 0.5936 1.9093
H -2.0925 2.2042 -2.4231
H -0.5027 3.0075 1.4612
C -1.7117 1.8570 -1.4709
C -1.0394 -1.4672 0.2512
C 2.5388 -1.1786 2.9257
S 2.4971 -0.2857 0.5385
H -1.9750 -0.2114 -1.9697
H -1.7630 -2.0036 -0.3617
H -1.3541 4.4791 -1.8393
H 0.2807 -3.1341 0.1142
C -0.0221 -2.5813 -2.5035
C -1.1524 0.0101 -0.0010

Cn1ccc(/N=C/[C@@H]2CC[C@@H](C(F)(F)F)NC2)n1, C11H15F3N4:

Rotational constants (GHz): 1.522, 0.127, 0.122

33
C11H15F3N4
N -3.0074 -1.0239 0.5183
N 2.0280 2.6269 -0.0757
H 0.6807 -2.3465 0.3361
N 1.4326 0.2984 -0.2637
H -2.7073 -2.0324 -1.2612
F -4.1059 -3.4594 1.3066
N 3.1260 3.3298 -0.3921
C -0.2674 -1.9160 0.0162
H 2.3622 5.2244 -0.7955
F -3.6846 -4.3755 -0.6013
H -0.1542 -1.6775 -1.0438
C -1.4052 -2.9143 0.2070
H -3.1348 -1.2314 1.5028
H -2.1608 0.8256 0.9377
H -1.4655 -3.2212 1.2548
C -3.8998 -3.2003 0.0040
H -1.2296 -3.8100 -0.3877
C -1.9178 -0.0686 0.3638
H 4.1029 0.3852 -1.3269
C -0.5469 -0.6296 0.7794
H 2.9634 4.9868 0.8556
C 2.3232 1.3697 -0.4169
H -1.8716 0.2230 -0.6889
H 5.0395 2.9821 -1.2320
H 0.4101 1.3241 1.2073
H 4.1095 5.1400 -0.4913
F -5.0355 -2.7065 -0.4841
H -0.6049 -0.8508 1.8532
C 4.0995 2.5588 -0.9248
C 0.4984 0.4228 0.5944
C -2.7282 -2.2629 -0.1922
C 3.1376 4.7585 -0.1926
C 3.6137 1.2708 -0.9663

COc1ccc([C@@H]2C(=O)N[C@H]2B(O)O)cc1, C10H12BNO4:

Rotational constants (GHz): 1.065, 0.269, 0.221

28
C10H12BNO4
H -0.8127 2.1369 -0.8956
C 0.7747 -1.2453 -0.4752
O 3.1158 -1.1017 2.3672
N -1.7233 1.1850 -2.6016
H -2.2466 -0.5286 -0.5309
C 2.0683 -0.8910 1.5259
C 4.0690 -2.0676 1.9703
H 0.6401 -1.7520 -1.4209
C 1.8889 -1.5436 0.3115
C 1.1334 0.0568 1.9490
H -1.5244 1.7793 -3.3919
H 3.6122 -3.0535 1.8680
O -4.2016 1.9659 -1.2568
H 1.2905 0.5535 2.8957
H -0.6841 1.0818 1.4973
B -3.0379 2.0623 -0.5604
C -1.3698 0.0163 -0.8895
C -1.2530 -0.0997 -2.4193
C -1.6803 1.5313 -1.1583
H 4.8143 -2.0934 2.7581
H 2.5979 -2.2775 -0.0386
H -3.9147 2.8240 0.9913
H -4.0508 1.5774 -2.1231
H 4.5449 -1.7898 1.0284
O -0.8912 -0.9420 -3.1946
O -3.0356 2.5743 0.6980
C -0.1586 -0.3031 -0.0649
C 0.0345 0.3442 1.1610